Geometry of CC(C)(O)Cc1ccccc1, C10H14O (calculated, gas phase, Å, at the energy minimum)

Rotational constants (GHz): 2.454, 0.679, 0.618

25
C10H14O
C -1.4823 -2.6059 0.1793
O 0.4402 1.9366 0.8908
C -0.5212 -1.7764 -0.3867
C 2.0069 0.1073 0.7772
H -3.8436 -0.2832 0.8769
C -0.7371 -0.4019 -0.5028
C -2.9118 -0.7061 0.5282
C 1.2249 1.1517 -0.0063
H 2.6356 0.6039 1.5142
H 0.4081 -2.1993 -0.7464
H 0.9459 -0.0486 -1.7703
H -1.2978 -3.6682 0.2564
C 0.3166 0.5060 -1.0714
H 1.5983 2.8959 -1.2070
C -1.9490 0.1198 -0.0444
H -3.4279 -2.7155 1.0840
H 2.8114 1.6170 -1.3892
H -0.1715 1.3454 1.3397
C -2.6800 -2.0717 0.6434
H -0.1599 1.3165 -1.6254
H 1.3345 -0.5742 1.2987
H 2.6426 -0.4829 0.1160
H 2.7893 2.6207 0.0695
C 2.1666 2.1324 -0.6782
H -2.1387 1.1807 -0.1461